## Enthalpies of isomers of C8H9N, computed (gas phase, 298.15 K, ±1.7 kJ/mol)

isomer                   ΔH relative to the lowest isomer listed (kJ/mol)
c1ccc(N2CC2)cc1          0.0
C=CC(=C)/C=C/CC#N        51.1
C=CC/C=C/C(=C)C#N        53.9
C=C(C#N)/C=C/C1CC1       78.1
N#CC#CCC1CCC1            135.1
N#CCC#CCC1CC1            155.0
CC#C[C@@H]1N[C@@H]1C#CC  292.9
C#CC[C@@H]1N[C@H]1C#CC   302.8